Electron affinities of radicals, calculated (gas phase, 298.15 K, from a machine-learned potential, ±0.5 kcal/mol):

radical	anion	electron affinity (kcal/mol)
CN(C[O])C(=O)CN	CN(C[O-])C(=O)CN	63.2
CN(CO)C(=O)[CH]N	CN(CO)C(=O)[CH-]N	29.0
CN(C[O])C(=O)CO	CN(C[O-])C(=O)CO	71.0
CN(CO)C(=O)[CH]O	CN(CO)C(=O)[CH-]O	32.9
CN(CO)C(=O)C[O]	CN(CO)C(=O)C[O-]	70.6